Isomers (computed, isolated molecules, 298.15 K, ±0.18 kcal/mol):

C8H17NSi

isomer: enthalpy above the lowest of these (kcal/mol)
- C[Si](C)(C)C/N=C/C1CC1: 0.0
- C[Si](C)(C)C/N=C\C1CC1: 2.3

C4H6ClFO

- F[C@@H]1C[C@H](Cl)CO1: 0.7
- F[C@@H]1C[C@@H](Cl)CO1: 0.0